Conformers, calculated (gas phase, atoms numbered as in the SMILES, hydrogens last, from a machine-learned potential, ±0.4 kJ/mol):

O=C(Cc1ccco1)C(=O)CC(F)(F)F

conformer,shape,energy above the lowest (kJ/mol)
1,O1-C2-C3-C4 -114°; C2-C3-C4-C5 -96°; O1-C2-C9-O10 -144°; C2-C9-C11-C12 85°; C9-C11-C12-F13 -177°,0.0
2,O1-C2-C3-C4 106°; C2-C3-C4-C5 95°; O1-C2-C9-O10 164°; C2-C9-C11-C12 177°; C9-C11-C12-F13 61°,1.5
3,O1-C2-C3-C4 -6°; C2-C3-C4-C5 107°; O1-C2-C9-O10 -177°; C2-C9-C11-C12 179°; C9-C11-C12-F13 61°,3.3
4,O1-C2-C3-C4 103°; C2-C3-C4-C5 98°; O1-C2-C9-O10 175°; C2-C9-C11-C12 101°; C9-C11-C12-F13 -55°,4.5

CS[C@@]1(N)[C@@H](C(N)=O)C[C@]1(Cl)[C@@H](C)CN

conformer,shape,energy above the lowest (kJ/mol)
1,C1-S2-C3-N4 -51°; S2-C3-N4-H19 -53°; C3-C5-C6-N7 91°; C5-C6-N7-H22 -25°; C9-C10-C12-C13 61°; hydrogen bond N4-H···N15 2.08 Å,0.0
2,C1-S2-C3-N4 -45°; S2-C3-N4-H19 -37°; C3-C5-C6-N7 115°; C5-C6-N7-H22 -174°; C9-C10-C12-C13 58°,3.7
3,C1-S2-C3-N4 60°; S2-C3-N4-H19 -69°; C3-C5-C6-N7 -75°; C5-C6-N7-H22 169°; C9-C10-C12-C13 61°; hydrogen bond N4-H···N15 2.08 Å,9.5
4,C1-S2-C3-N4 -49°; S2-C3-N4-H19 87°; C3-C5-C6-N7 107°; C5-C6-N7-H22 -14°; C9-C10-C12-C13 60°,11.6
5,C1-S2-C3-N4 -49°; S2-C3-N4-H19 -57°; C3-C5-C6-N7 74°; C5-C6-N7-H22 -172°; C9-C10-C12-C13 57°,15.9

C/C=C/C(C#N)=C/n1nnc(OCN)n1

conformer,shape,energy above the lowest (kJ/mol)
1,C2-C3-C4-C5 1°; C4-C7-N8-N9 -178°; N10-C11-O12-C13 -1°; C11-O12-C13-N14 71°; O12-C13-N14-H24 58°,0.0
2,C2-C3-C4-C5 145°; C4-C7-N8-N9 165°; N10-C11-O12-C13 176°; C11-O12-C13-N14 68°; O12-C13-N14-H24 -71°,6.3
3,C2-C3-C4-C5 0°; C4-C7-N8-N9 -6°; N10-C11-O12-C13 179°; C11-O12-C13-N14 71°; O12-C13-N14-H24 -66°,7.8
4,C2-C3-C4-C5 0°; C4-C7-N8-N9 0°; N10-C11-O12-C13 0°; C11-O12-C13-N14 180°; O12-C13-N14-H24 62°,10.7
5,C2-C3-C4-C5 145°; C4-C7-N8-N9 178°; N10-C11-O12-C13 -1°; C11-O12-C13-N14 71°; O12-C13-N14-H24 -67°,13.5

C/C=C/C(C#N)=C\n1nnc(OCN)n1

conformer,shape,energy above the lowest (kJ/mol)
1,C2-C3-C4-C5 0°; C4-C7-N8-N9 -179°; N10-C11-O12-C13 -1°; C11-O12-C13-N14 70°; O12-C13-N14-H24 -68°,0.0
2,C2-C3-C4-C5 2°; C4-C7-N8-N9 -179°; N10-C11-O12-C13 179°; C11-O12-C13-N14 72°; O12-C13-N14-H24 -65°,3.2
3,C2-C3-C4-C5 0°; C4-C7-N8-N9 -3°; N10-C11-O12-C13 178°; C11-O12-C13-N14 71°; O12-C13-N14-H24 -67°,5.8
4,C2-C3-C4-C5 0°; C4-C7-N8-N9 0°; N10-C11-O12-C13 -179°; C11-O12-C13-N14 180°; O12-C13-N14-H24 -61°,9.5
5,C2-C3-C4-C5 1°; C4-C7-N8-N9 179°; N10-C11-O12-C13 6°; C11-O12-C13-N14 67°; O12-C13-N14-H24 -105°,12.2